Computed conformers of COc1ccc([C@@H]2CC[C@H](C(C)C)C2)cc1 (isolated molecules, atoms numbered as in the SMILES, hydrogens last, ±0.1 kcal/mol)

conformer	shape	relative energy (kcal/mol)
1	C1-O2-C3-C4 1°; C5-C6-C7-C8 -116°; C9-C10-C11-C12 61°	0.00
2	C1-O2-C3-C4 180°; C5-C6-C7-C8 -123°; C9-C10-C11-C12 -177°	0.21
3	C1-O2-C3-C4 0°; C5-C6-C7-C8 52°; C9-C10-C11-C12 -177°	0.59
4	C1-O2-C3-C4 -179°; C5-C6-C7-C8 128°; C9-C10-C11-C12 -177°	0.89
5	C1-O2-C3-C4 -1°; C5-C6-C7-C8 56°; C9-C10-C11-C12 177°	0.96